**Calculated reaction enthalpies from bond strengths (isolated molecules, 298.15 K, bond dissociation enthalpies in kJ/mol, machine-learned potential, ±3 kJ/mol)**

COC(=O)c1cc(SC)cc([N+](=O)[O-])n1 + chloromethane, CCl -> methane, C + COC(=O)c1cc(SC)c(Cl)c([N+](=O)[O-])n1: ΔH 18 kJ/mol
  broken: H-C in COC(=O)c1cc(SC)cc([N+](=O)[O-])n1 480, C-Cl in chloromethane, CCl 350
  formed: H-C in methane, C 438, C-Cl in COC(=O)c1cc(SC)c(Cl)c([N+](=O)[O-])n1 374